Computed positions (Å) and forces (eV/Å, ±0.009), distorted molecules. Atoms in the order of the SMILES, hydrogens last

**C=CCN(C=O)CC(C)(C)C**

Energy above the relaxed shape: 2.185 eV

28
positions, forces
C 2.401 -1.127 -2.227 -3.325 7.210 1.356
C 1.882 0.240 -2.407 2.432 -7.468 2.271
C 1.274 0.984 -1.302 -2.021 1.214 -1.116
N 1.078 0.366 -0.030 -1.997 -1.814 -0.430
C 2.051 0.303 0.860 -0.478 -4.365 4.642
O 2.136 -0.462 1.915 -0.716 2.870 -3.938
C -0.039 -0.589 0.045 1.141 -1.911 1.685
C -1.245 -0.151 0.801 -1.186 3.583 -1.142
C -0.931 0.323 2.200 -3.081 -4.017 2.226
C -2.327 -1.200 0.744 1.006 -1.375 3.549
C -1.815 1.157 0.033 -1.461 -3.236 -0.871
H 2.306 -1.500 -1.245 0.199 -0.834 0.699
H 2.845 -1.588 -3.001 1.367 -1.722 -2.342
H 1.947 0.585 -3.370 -0.056 1.403 -1.970
H 0.257 1.306 -1.689 1.002 -0.064 0.624
H 1.841 1.870 -1.177 0.496 1.175 0.326
H 2.807 0.920 0.583 2.729 2.037 -0.397
H -0.278 -0.984 -0.913 -0.276 0.296 -1.160
H 0.282 -1.516 0.579 0.495 0.679 -0.178
H -0.495 -0.546 2.832 -0.753 1.351 -0.906
H -0.263 1.062 2.234 2.735 2.901 -0.085
H -1.874 0.714 2.736 1.270 -0.748 -0.880
H -3.233 -0.917 1.315 0.355 0.213 -0.712
H -1.946 -2.103 1.381 -0.549 1.171 -1.365
H -2.519 -1.500 -0.241 -0.538 -0.515 -1.325
H -1.157 1.977 -0.075 0.687 0.805 0.316
H -2.112 0.801 -1.014 0.375 0.593 1.186
H -2.753 1.382 0.540 0.148 0.568 -0.064

**NCc1cc(-c2ccncc2)no1**

Energy above the relaxed shape: 0.486 eV

22
positions, forces
N 2.338 3.550 -0.985 -1.264 1.074 -0.067
C 1.086 3.380 -0.222 1.122 -0.548 -0.749
C 0.522 2.020 -0.320 -0.954 -0.741 -1.275
C 0.320 0.972 0.494 0.480 -0.086 1.834
C -0.288 -0.063 -0.286 0.714 1.647 1.189
C -0.730 -1.365 0.140 0.037 -0.869 -1.156
C -1.379 -2.180 -0.803 -0.319 -2.372 3.649
C -1.767 -3.478 -0.311 1.402 1.021 0.655
N -1.450 -3.990 0.929 -0.924 1.244 -2.124
C -0.830 -3.123 1.724 -0.016 -2.339 1.613
C -0.423 -1.883 1.394 0.945 2.622 0.408
N -0.439 0.380 -1.488 -0.622 -0.605 -1.676
O 0.042 1.647 -1.559 0.443 0.688 0.491
H 3.002 2.905 -0.656 0.983 -0.925 0.177
H 2.176 3.416 -1.975 0.080 -0.158 0.180
H 0.395 4.107 -0.577 -0.678 0.508 -0.207
H 1.290 3.567 0.805 0.145 0.306 0.835
H 0.573 0.967 1.557 -0.150 -0.141 -0.524
H -1.641 -1.843 -1.747 -0.359 0.504 -1.564
H -2.272 -4.155 -0.947 -0.459 -0.510 -0.562
H -0.633 -3.546 2.718 0.119 0.431 -0.329
H 0.149 -1.257 2.130 -0.724 -0.750 -0.796

**C=C[C@@H](C#CC)S/C=C/C(=C)C**

Energy above the relaxed shape: 1.586 eV

26
positions, forces
C -1.805 -1.049 2.166 -1.278 2.420 -4.227
C -1.584 -1.963 1.216 0.364 -1.081 1.977
C -1.753 -1.832 -0.245 0.515 -2.504 0.141
C -2.237 -0.576 -0.562 -2.046 4.000 -2.059
C -2.707 0.492 -0.939 0.099 -0.004 0.895
C -3.243 1.861 -1.279 1.304 -2.299 -3.134
S -0.196 -2.227 -1.115 1.591 1.647 0.664
C 0.836 -0.801 -0.419 -1.714 -4.145 -2.552
C 2.090 -0.638 -0.709 2.090 -2.181 -1.382
C 2.896 0.362 -0.164 3.363 2.425 -0.561
C 4.237 0.492 -0.488 -1.314 -1.672 -1.255
C 2.309 1.419 0.672 -4.323 -0.259 -0.714
H -1.677 -1.193 3.154 0.548 -0.776 2.991
H -2.200 -0.028 1.857 0.575 -1.372 0.465
H -1.224 -2.925 1.587 -0.030 0.046 -0.423
H -2.386 -2.658 -0.656 0.165 0.660 0.480
H -2.512 2.611 -1.128 0.797 0.647 0.451
H -4.140 2.132 -0.817 -1.314 0.065 0.765
H -3.381 1.844 -2.428 -0.127 0.153 1.763
H 0.262 -0.207 0.146 -1.831 2.210 2.104
H 2.649 -1.362 -1.346 -0.732 0.445 0.396
H 4.673 -0.287 -1.211 -0.398 1.389 1.300
H 4.802 1.378 -0.209 0.013 -0.428 0.068
H 1.376 1.995 0.130 2.312 -1.361 1.113
H 3.022 2.113 0.961 1.131 1.306 0.732
H 1.834 0.898 1.525 0.242 0.671 0.000

**CC(=O)/C(Cc1ccc(C)cc1)=N\O**

Energy above the relaxed shape: 2.474 eV

27
positions, forces
C -0.657 1.364 2.225 5.898 0.954 -0.387
C -0.369 -0.067 2.510 -4.198 1.713 -4.046
O 0.426 -0.544 3.191 4.002 -1.732 3.436
C -1.244 -0.957 1.685 -4.965 -2.542 0.348
C -0.720 -1.986 0.734 9.633 7.332 3.445
C 0.063 -1.082 -0.365 -4.028 -3.056 2.391
C 1.345 -0.848 -0.274 5.924 1.530 0.440
C 2.009 0.020 -1.247 -0.498 -2.176 3.053
C 1.291 0.550 -2.251 -0.353 -1.033 -0.184
C 1.962 1.331 -3.249 -0.875 4.595 -1.273
C -0.063 0.228 -2.333 -1.625 0.231 1.131
C -0.704 -0.514 -1.337 -0.395 0.635 -2.021
N -2.569 -1.131 1.896 3.288 1.319 0.015
O -3.047 -0.241 2.917 1.852 -0.056 -0.588
H -0.303 1.619 1.167 -0.667 -0.613 1.175
H 0.043 1.959 2.884 -0.978 -0.351 -0.517
H -1.615 1.618 2.353 -3.562 0.822 0.430
H 0.150 -2.459 1.312 -1.455 -0.065 -0.882
H -1.347 -2.547 0.346 -5.859 -5.272 -3.290
H 2.000 -1.227 0.584 -1.167 0.332 -1.329
H 3.058 0.210 -1.113 0.230 0.087 -0.121
H 3.027 1.493 -3.195 0.318 -0.594 0.327
H 1.551 2.439 -3.155 0.694 -1.837 -0.246
H 1.681 1.079 -4.252 0.007 -0.388 -0.560
H -0.739 0.712 -3.005 0.133 0.203 -0.843
H -1.786 -0.701 -1.357 0.544 0.218 -0.121
H -3.943 -0.477 2.889 -1.897 -0.257 0.218

**C#C[C@@H](C=C)O/C=C/CC(C)=O**

Energy above the relaxed shape: 0.269 eV

24
positions, forces
C -1.869 -2.093 1.826 0.064 0.035 0.011
C -1.186 -1.106 1.927 -0.157 0.234 -0.292
C -0.375 0.115 2.026 -0.094 -0.082 1.064
C -0.296 0.619 3.465 -0.129 0.891 0.222
C -1.011 0.176 4.518 0.437 -0.512 -2.576
O 0.965 -0.141 1.639 0.210 0.193 -0.628
C 1.210 -0.233 0.295 -1.503 -0.241 -0.599
C 0.325 -0.257 -0.732 -0.613 0.411 2.639
C 0.730 -0.370 -2.122 1.510 0.437 -0.868
C 0.293 0.791 -2.991 -2.219 1.025 0.229
C 0.789 0.807 -4.416 0.540 1.186 0.726
O -0.518 1.644 -2.591 1.637 -1.431 -0.546
H -2.456 -2.970 1.723 -0.025 -0.042 0.027
H -0.783 0.930 1.408 -0.008 -0.305 0.001
H 0.336 1.531 3.558 -0.352 -0.884 0.012
H -0.916 0.639 5.445 0.027 0.558 1.360
H -1.683 -0.658 4.360 0.026 0.015 0.313
H 2.244 -0.356 0.120 0.987 -0.052 -0.085
H -0.749 -0.136 -0.503 0.683 -0.159 -0.326
H 0.383 -1.293 -2.574 -0.239 -0.187 -0.267
H 1.840 -0.415 -2.209 -0.528 -0.072 0.100
H 1.862 1.061 -4.364 -0.315 -0.173 -0.266
H 0.264 1.591 -4.962 0.086 -0.132 0.023
H 0.674 -0.137 -4.897 -0.028 -0.715 -0.274

**O=C(/C=C\[C@@H](O)CCl)c1ccncc1**

Energy above the relaxed shape: 5.156 eV

24
positions, forces
O 1.357 0.905 0.415 -2.755 -1.393 -1.233
C 0.603 0.098 -0.231 1.867 2.270 0.431
C -0.726 0.404 -0.758 -3.069 1.160 -1.736
C -1.609 1.360 -0.275 -1.560 -2.163 -0.393
C -1.319 2.018 1.059 -4.501 8.895 -9.157
O -0.417 3.173 0.725 -2.103 -1.134 1.089
C -2.609 2.683 1.547 0.923 3.569 -1.362
Cl -3.728 1.447 1.935 -1.416 -0.929 -0.098
C 1.186 -1.182 -0.627 -0.224 -1.940 1.365
C 0.375 -2.309 -1.046 4.695 1.188 2.337
C 1.201 -3.538 -1.055 -7.427 -0.281 -3.646
N 2.444 -3.658 -1.028 5.222 1.466 1.502
C 3.237 -2.549 -0.570 -13.647 2.034 -0.929
C 2.551 -1.326 -0.167 -0.366 -4.983 -4.052
H -1.117 -0.107 -1.729 1.256 0.682 1.863
H -2.816 1.474 -0.773 4.098 -0.217 1.442
H -1.017 1.522 1.753 4.213 -6.269 7.567
H 0.374 2.690 0.583 1.729 -0.424 -0.343
H -2.449 3.210 2.517 0.146 -0.068 -1.011
H -2.925 3.551 0.667 0.410 -2.701 2.572
H -0.690 -2.190 -1.042 -0.257 -0.528 -0.476
H 0.529 -4.407 -1.571 1.932 1.334 1.690
H 4.122 -2.667 -0.393 9.767 -1.643 1.530
H 3.134 -0.522 0.056 1.066 2.073 1.047